## Bond strengths, computed (gas phase, 298.15 K, some bonds left out, machine-learned potential, ±0.02 eV)

### CC#CCC([SiH3])CO

{"bond": "C-C", "radicals_formed": "[CH3] + [C]#CCC([SiH3])CO", "bond_dissociation_enthalpy_ev": 5.428}
{"bond": "C-C", "radicals_formed": "[C]#CC + [CH2]C([SiH3])CO", "bond_dissociation_enthalpy_ev": 5.284}
{"bond": "O-H", "radicals_formed": "CC#CCC([SiH3])C[O] + [H]", "bond_dissociation_enthalpy_ev": 4.551}
{"bond": "C-H", "radicals_formed": "CC#CC[C]([SiH3])CO + [H]", "bond_dissociation_enthalpy_ev": 4.201}
{"bond": "C-H", "radicals_formed": "CC#CCC([SiH3])[CH]O + [H]", "bond_dissociation_enthalpy_ev": 4.058}
{"bond": "C-O", "radicals_formed": "[CH2]C([SiH3])CC#CC + [OH]", "bond_dissociation_enthalpy_ev": 4.014}
{"bond": "Si-H", "radicals_formed": "CC#CCC([SiH2])CO + [H]", "bond_dissociation_enthalpy_ev": 4.005}
{"bond": "C-H", "radicals_formed": "[CH2]C#CCC([SiH3])CO + [H]", "bond_dissociation_enthalpy_ev": 3.940}
{"bond": "C-H", "radicals_formed": "CC#C[CH]C([SiH3])CO + [H]", "bond_dissociation_enthalpy_ev": 3.710}
{"bond": "C-Si", "radicals_formed": "CC#CC[CH]CO + [SiH3]", "bond_dissociation_enthalpy_ev": 3.642}
{"bond": "C-C", "radicals_formed": "CC#CC[CH][SiH3] + [CH2]O", "bond_dissociation_enthalpy_ev": 3.639}
{"bond": "C-C", "radicals_formed": "[CH2]C#CC + OC[CH][SiH3]", "bond_dissociation_enthalpy_ev": 3.200}

### CN(C)C1CCCC(Br)C1

{"bond": "C-H", "radicals_formed": "CN(C)C1C[CH]CC(Br)C1 + [H]", "bond_dissociation_enthalpy_ev": 4.303}
{"bond": "C-H", "radicals_formed": "CN(C)C1[CH]CCC(Br)C1 + [H]", "bond_dissociation_enthalpy_ev": 4.300}
{"bond": "C-H", "radicals_formed": "CN(C)C1CCC[C](Br)C1 + [H]", "bond_dissociation_enthalpy_ev": 4.236}
{"bond": "C-H", "radicals_formed": "CN(C)C1[CH]C(Br)CCC1 + [H]", "bond_dissociation_enthalpy_ev": 4.191}
{"bond": "C-H", "radicals_formed": "CN(C)[C]1CCCC(Br)C1 + [H]", "bond_dissociation_enthalpy_ev": 3.997}
{"bond": "C-H", "radicals_formed": "[CH2]N(C)C1CCCC(Br)C1 + [H]", "bond_dissociation_enthalpy_ev": 3.971}
{"bond": "C-N", "radicals_formed": "C[N]C + BrC1C[CH]CCC1", "bond_dissociation_enthalpy_ev": 3.367}
{"bond": "C-N", "radicals_formed": "[CH3] + C[N]C1CCCC(Br)C1", "bond_dissociation_enthalpy_ev": 3.344}
{"bond": "C-Br", "radicals_formed": "CN(C)C1C[CH]CCC1 + [Br]", "bond_dissociation_enthalpy_ev": 3.143}

### CN(C)CC(=O)c1nnn(C)n1

{"bond": "C-C", "radicals_formed": "CN(C)C[C]=O + Cn1n[c]nn1", "bond_dissociation_enthalpy_ev": 4.394}
{"bond": "C-H", "radicals_formed": "[CH2]n1nnc(C(=O)CN(C)C)n1 + [H]", "bond_dissociation_enthalpy_ev": 4.181}
{"bond": "C-N", "radicals_formed": "CN(C)CC(=O)C1=N[N]N=N1 + [CH3]", "bond_dissociation_enthalpy_ev": 4.098}
{"bond": "C-H", "radicals_formed": "[CH2]N(C)CC(=O)c1nnn(C)n1 + [H]", "bond_dissociation_enthalpy_ev": 4.016}
{"bond": "C-N", "radicals_formed": "[CH3] + C[N]CC(=O)c1nnn(C)n1", "bond_dissociation_enthalpy_ev": 3.433}
{"bond": "C-C", "radicals_formed": "[CH2]N(C)C + Cn1nnc([C]=O)n1", "bond_dissociation_enthalpy_ev": 3.353}
{"bond": "C-H", "radicals_formed": "CN(C)[CH]C(=O)c1nnn(C)n1 + [H]", "bond_dissociation_enthalpy_ev": 3.179}
{"bond": "C-N", "radicals_formed": "C[N]C + [CH2]C(=O)c1nnn(C)n1", "bond_dissociation_enthalpy_ev": 3.073}

### COC(=O)c1cccc(C(C)=O)c1

{"bond": "C-H", "radicals_formed": "COC(=O)c1[c]ccc(C(C)=O)c1 + [H]", "bond_dissociation_enthalpy_ev": 4.938}
{"bond": "C-H", "radicals_formed": "COC(=O)c1c[c]cc(C(C)=O)c1 + [H]", "bond_dissociation_enthalpy_ev": 4.901}
{"bond": "C-H", "radicals_formed": "COC(=O)c1[c]c(C(C)=O)ccc1 + [H]", "bond_dissociation_enthalpy_ev": 4.900}
{"bond": "C-H", "radicals_formed": "COC(=O)c1cc[c]c(C(C)=O)c1 + [H]", "bond_dissociation_enthalpy_ev": 4.878}
{"bond": "C-C", "radicals_formed": "CO[C]=O + CC(=O)c1c[c]ccc1", "bond_dissociation_enthalpy_ev": 4.679}
{"bond": "C-O", "radicals_formed": "C[O] + CC(=O)c1cccc([C]=O)c1", "bond_dissociation_enthalpy_ev": 4.382}
{"bond": "C-H", "radicals_formed": "[CH2]OC(=O)c1cccc(C(C)=O)c1 + [H]", "bond_dissociation_enthalpy_ev": 4.308}
{"bond": "C-C", "radicals_formed": "COC(=O)c1c[c]ccc1 + C[C]=O", "bond_dissociation_enthalpy_ev": 4.256}
{"bond": "C-H", "radicals_formed": "[CH2]C(=O)c1cccc(C(=O)OC)c1 + [H]", "bond_dissociation_enthalpy_ev": 4.188}
{"bond": "C-O", "radicals_formed": "[CH3] + CC(=O)c1cccc(C([O])=O)c1", "bond_dissociation_enthalpy_ev": 3.825}
{"bond": "C-C", "radicals_formed": "COC(=O)c1cccc([C]=O)c1 + [CH3]", "bond_dissociation_enthalpy_ev": 3.712}

### C=CCOC=CB(O)O

{"bond": "B-O", "radicals_formed": "C=CCOC=C[B]O + [OH]", "bond_dissociation_enthalpy_ev": 6.403}
{"bond": "C-B", "radicals_formed": "[CH]=COCC=C + O[B]O", "bond_dissociation_enthalpy_ev": 5.251}
{"bond": "O-H", "radicals_formed": "C=CCOC=CB([O])O + [H]", "bond_dissociation_enthalpy_ev": 5.050}
{"bond": "C-H", "radicals_formed": "[CH]=CCOC=CB(O)O + [H]", "bond_dissociation_enthalpy_ev": 4.852}
{"bond": "C-H", "radicals_formed": "C=[C]COC=CB(O)O + [H]", "bond_dissociation_enthalpy_ev": 4.784}
{"bond": "C-H", "radicals_formed": "C=CCOC=[C]B(O)O + [H]", "bond_dissociation_enthalpy_ev": 4.711}
{"bond": "C-H", "radicals_formed": "C=CCO[C]=CB(O)O + [H]", "bond_dissociation_enthalpy_ev": 4.684}
{"bond": "C-O", "radicals_formed": "C=CC[O] + [CH]=CB(O)O", "bond_dissociation_enthalpy_ev": 4.450}
{"bond": "C-C", "radicals_formed": "[CH]=C + [CH2]OC=CB(O)O", "bond_dissociation_enthalpy_ev": 4.276}
{"bond": "C-H", "radicals_formed": "C=C[CH]OC=CB(O)O + [H]", "bond_dissociation_enthalpy_ev": 3.648}
{"bond": "C-O", "radicals_formed": "[CH2]C=C + [O]C=CB(O)O", "bond_dissociation_enthalpy_ev": 2.106}

### C=CC([SiH3])OC=CC1CO1

{"bond": "C-H", "radicals_formed": "[CH]=CC([SiH3])OC=CC1CO1 + [H]", "bond_dissociation_enthalpy_ev": 4.874}
{"bond": "C-H", "radicals_formed": "C=CC([SiH3])OC=[C]C1CO1 + [H]", "bond_dissociation_enthalpy_ev": 4.828}
{"bond": "C-H", "radicals_formed": "C=CC([SiH3])O[C]=CC1CO1 + [H]", "bond_dissociation_enthalpy_ev": 4.793}
{"bond": "C-C", "radicals_formed": "[CH]=COC([SiH3])C=C + [CH]1CO1", "bond_dissociation_enthalpy_ev": 4.736}
{"bond": "C-H", "radicals_formed": "C=[C]C([SiH3])OC=CC1CO1 + [H]", "bond_dissociation_enthalpy_ev": 4.702}
{"bond": "C-H", "radicals_formed": "C=CC([SiH3])OC=CC1[CH]O1 + [H]", "bond_dissociation_enthalpy_ev": 4.464}
{"bond": "C-H", "radicals_formed": "C=CC([SiH3])OC=C[C]1CO1 + [H]", "bond_dissociation_enthalpy_ev": 4.116}
{"bond": "C-C", "radicals_formed": "[CH]=C + [SiH3][CH]OC=CC1CO1", "bond_dissociation_enthalpy_ev": 4.051}
{"bond": "Si-H", "radicals_formed": "C=CC([SiH2])OC=CC1CO1 + [H]", "bond_dissociation_enthalpy_ev": 4.010}
{"bond": "C-O", "radicals_formed": "C=CC([O])[SiH3] + [CH]=CC1CO1", "bond_dissociation_enthalpy_ev": 3.977}
{"bond": "C-H", "radicals_formed": "C=C[C]([SiH3])OC=CC1CO1 + [H]", "bond_dissociation_enthalpy_ev": 3.476}
{"bond": "C-Si", "radicals_formed": "C=C[CH]OC=CC1CO1 + [SiH3]", "bond_dissociation_enthalpy_ev": 2.846}
{"bond": "C-O", "radicals_formed": "C=C[CH][SiH3] + [O]C=CC1CO1", "bond_dissociation_enthalpy_ev": 1.921}

### C#CCC=NCC(C)C

{"bond": "C-H", "radicals_formed": "[C]#CCC=NCC(C)C + [H]", "bond_dissociation_enthalpy_ev": 5.784}
{"bond": "C-C", "radicals_formed": "[C]#C + [CH2]C=NCC(C)C", "bond_dissociation_enthalpy_ev": 4.884}
{"bond": "C-H", "radicals_formed": "C#CCC=NCC([CH2])C + [H]", "bond_dissociation_enthalpy_ev": 4.414}
{"bond": "C-H", "radicals_formed": "C#CC[C]=NCC(C)C + [H]", "bond_dissociation_enthalpy_ev": 4.261}
{"bond": "C-H", "radicals_formed": "C#CCC=NC[C](C)C + [H]", "bond_dissociation_enthalpy_ev": 4.219}
{"bond": "C-C", "radicals_formed": "C#CCC=NC[CH]C + [CH3]", "bond_dissociation_enthalpy_ev": 3.885}
{"bond": "C-H", "radicals_formed": "C#CCC=N[CH]C(C)C + [H]", "bond_dissociation_enthalpy_ev": 3.779}
{"bond": "C-H", "radicals_formed": "C#C[CH]C=NCC(C)C + [H]", "bond_dissociation_enthalpy_ev": 3.499}
{"bond": "C-C", "radicals_formed": "C#C[CH2] + [CH]=NCC(C)C", "bond_dissociation_enthalpy_ev": 3.376}
{"bond": "C-C", "radicals_formed": "C#CCC=N[CH2] + C[CH]C", "bond_dissociation_enthalpy_ev": 3.346}
{"bond": "C-N", "radicals_formed": "C#CCC=[N] + [CH2]C(C)C", "bond_dissociation_enthalpy_ev": 3.323}